Effects of one substituent (calculated, isolated molecules, 298.15 K, machine-learned potential, ±2 kJ/mol)

Bond dissociation enthalpy:

substituent: molecule; product; bond dissociation enthalpy (kJ/mol)
H: BrC1=CCC1; BrC1=CC[CH]1 + [H]; 386
isopropenyl: C=C(C)C1C=C(Br)C1; C=C(C)C1[CH]C(Br)=C1 + [H]; 386
2-hydroxyethyl: OCCC1C=C(Br)C1; OCCC1[CH]C(Br)=C1 + [H]; 387
acetamido: CC(=O)NC1C=C(Br)C1; CC(=O)NC1[CH]C(Br)=C1 + [H]; 387
methoxymethyl: COCC1C=C(Br)C1; COCC1[CH]C(Br)=C1 + [H]; 387
propynyl: CC#CC1C=C(Br)C1; CC#CC1[CH]C(Br)=C1 + [H]; 388

Oxidation of the sulfur atom with hydrogen peroxide with OO:

substituent: molecule; product; reaction enthalpy (kJ/mol)
mercapto: CN(C)CSCS; CN(C)CS(=O)CS + O; -218
hydroxymethyl: CN(C)CSCCO; CN(C)CS(=O)CCO + O; -215
carbamoyl: CN(C)CSCC(N)=O; CN(C)CS(=O)CC(N)=O + O; -214
methyl: CCSCN(C)C; CCS(=O)CN(C)C + O; -214
isopropyl: CC(C)CSCN(C)C; CC(C)CS(=O)CN(C)C + O; -212
H: CSCN(C)C; CN(C)CS(C)=O + O; -212
ethynyl: C#CCSCN(C)C; C#CCS(=O)CN(C)C + O; -212
acetyl: CC(=O)CSCN(C)C; CC(=O)CS(=O)CN(C)C + O; -212
phenyl: CN(C)CSCc1ccccc1; CN(C)CS(=O)Cc1ccccc1 + O; -211
ethyl: CCCSCN(C)C; CCCS(=O)CN(C)C + O; -211
2-furyl: CN(C)CSCc1ccco1; CN(C)CS(=O)Cc1ccco1 + O; -211
4-nitrophenyl: CN(C)CSCc1ccc([N+](=O)[O-])cc1; CN(C)CS(=O)Cc1ccc([N+](=O)[O-])cc1 + O; -210
aminomethyl: CN(C)CSCCN; CN(C)CS(=O)CCN + O; -209
cyclopropyl: CN(C)CSCC1CC1; CN(C)CS(=O)CC1CC1 + O; -208
tert-butyl: CN(C)CSCC(C)(C)C; CN(C)CS(=O)CC(C)(C)C + O; -208
amino: CN(C)CSCN; CN(C)CS(=O)CN + O; -207
acetamido: CC(=O)NCSCN(C)C; CC(=O)NCS(=O)CN(C)C + O; -206
carboxy: CN(C)CSCC(=O)O; CN(C)CS(=O)CC(=O)O + O; -206
benzyl: CN(C)CSCCc1ccccc1; CN(C)CS(=O)CCc1ccccc1 + O; -206
hydroxy: CN(C)CSCO; CN(C)CS(=O)CO + O; -205
vinyl: C=CCSCN(C)C; C=CCS(=O)CN(C)C + O; -205
dimethylamino: CN(C)CSCN(C)C; CN(C)CS(=O)CN(C)C + O; -204
formyl: CN(C)CSCC=O; CN(C)CS(=O)CC=O + O; -204
methoxycarbonyl: COC(=O)CSCN(C)C; COC(=O)CS(=O)CN(C)C + O; -204
cyano: CN(C)CSCC#N; CN(C)CS(=O)CC#N + O; -203
bromo: CN(C)CSCBr; CN(C)CS(=O)CBr + O; -202
chloro: CN(C)CSCCl; CN(C)CS(=O)CCl + O; -202
methoxy: COCSCN(C)C; COCS(=O)CN(C)C + O; -199
trifluoromethyl: CN(C)CSCC(F)(F)F; CN(C)CS(=O)CC(F)(F)F + O; -196
methylsulfonyl: CN(C)CSCS(C)(=O)=O; CN(C)CS(=O)CS(C)(=O)=O + O; -196
acetoxy: CC(=O)OCSCN(C)C; CC(=O)OCS(=O)CN(C)C + O; -192
nitro: CN(C)CSC[N+](=O)[O-]; CN(C)CS(=O)C[N+](=O)[O-] + O; -192
fluoro: CN(C)CSCF; CN(C)CS(=O)CF + O; -191